Electron affinities of radicals (calculated, gas phase, 298.15 K, from a machine-learned potential, ±0.5 kcal/mol)

radical	anion	electron affinity (kcal/mol)
CSC[C](N)C#N	CSC[C-](N)C#N	29.2
NC=C[C](F)C=O	NC=C[C-](F)C=O	35.7
[NH]c1ccc(CC(O)(O)C2CO2)cc1	[NH-]c1ccc(CC(O)(O)C2CO2)cc1	42.9
CSCC([NH])C#N	CSCC([NH-])C#N	45.2
C=Cc1nc([O])co1	C=Cc1nc([O-])co1	48.9
C[C](CCNC(C)=O)C(=O)O	CC(=O)NCC[C-](C)C(=O)O	49.4
[CH2]C(=O)NC#CCc1ccncc1	[CH2-]C(=O)NC#CCc1ccncc1	50.7
[NH]C=CC(F)C=O	[NH-]C=CC(F)C=O	52.5
[CH2]C(=O)NCCC(C)C(=O)O	[CH2-]C(=O)NCCC(C)C(=O)O	55.3
Nc1ccc(CC([O])(O)C2CO2)cc1	Nc1ccc(CC([O-])(O)C2CO2)cc1	64.2
CC(=O)[N]C#CCc1ccncc1	CC(=O)[N-]C#CCc1ccncc1	70.2
N#CC1=CC=C[N]1	N#Cc1ccc[n-]1	71.6
CC(=O)[N]CCC(C)C(=O)O	CC(=O)[N-]CCC(C)C(=O)O	84.7
CC(=O)NCCC(C)C([O])=O	CC(=O)NCCC(C)C(=O)[O-]	92.1